# Enthalpies of homolysis of CC(=O)OC1COC(C(=O)O)C1, computed (gas phase, 298.15 K, some bonds left out, machine-learned potential, ±2 kJ/mol)

bond: radicals formed; enthalpy of homolysis (kJ/mol)
C-O: CC(=O)OC1COC([C]=O)C1 + hydroxyl radical ([OH]); 456
C-H: CC(=O)OC1[CH]C(C(=O)O)OC1 + hydrogen atom ([H]); 420
C-O: acetyl radical (C[C]=O) + [O]C1COC(C(=O)O)C1; 420
C-H: CC(=O)O[C]1COC(C(=O)O)C1 + hydrogen atom ([H]); 418
C-H: [CH2]C(=O)OC1COC(C(=O)O)C1 + hydrogen atom ([H]); 414
C-C: methyl radical ([CH3]) + O=[C]OC1COC(C(=O)O)C1; 399
C-H: CC(=O)OC1[CH]OC(C(=O)O)C1 + hydrogen atom ([H]); 397
C-O: CC([O])=O + O=C(O)C1C[CH]CO1; 371
C-C: CC(=O)OC1C[CH]OC1 + O=[C]O; 362
C-H: CC(=O)OC1CO[C](C(=O)O)C1 + hydrogen atom ([H]); 359